**Bond lengths and angles (calculated, gas phase, atoms numbered as in the SMILES, hydrogens last)**

**COCC/C(=N\O)c1ccc(N)cc1**

bond: length (Å)
C1-O2: 1.408
O2-C3: 1.413
C3-C4: 1.518
C4-C5: 1.505
C5=N6: 1.285
N6-O7: 1.410
C5-C8: 1.475
C8:C9: 1.396
C9:C10: 1.388
C10:C11: 1.395
C11-N12: 1.395
C11:C13: 1.398
C13:C14: 1.384
C14:C8: 1.399

angle: value (degrees)
C1-O2-C3: 111.4
O2-C3-C4: 108.7
C3-C4-C5: 113.3
C4-C5-N6: 122.6
C4-C5-C8: 121.3
N6-C5-C8: 116.1
C5-N6-O7: 111.4
C5-C8-C9: 121.1
C5-C8-C14: 120.7
C9-C8-C14: 118.2
C8-C9-C10: 120.9
C9-C10-C11: 120.7
C10-C11-N12: 120.8
C10-C11-C13: 118.6

**COCC/C(=N/O)c1cccs1**

bond: length (Å)
C1-O2: 1.408
O2-C3: 1.409
C3-C4: 1.518
C4-C5: 1.505
C5=N6: 1.287
N6-O7: 1.398
C5-C8: 1.462
C8:C9: 1.379
C9:C10: 1.416
C10:C11: 1.367
C11:S12: 1.703
S12:C8: 1.733

angle: value (degrees)
C1-O2-C3: 111.4
O2-C3-C4: 107.9
C3-C4-C5: 111.7
C4-C5-N6: 113.7
C4-C5-C8: 119.3
N6-C5-C8: 127.0
C5-N6-O7: 113.4
C5-C8-C9: 131.3
C5-C8-S12: 118.6
C9-C8-S12: 110.1
C8-C9-C10: 113.0
C9-C10-C11: 112.7
C10-C11-S12: 111.7
C11-S12-C8: 92.5

**COCC/C(S)=N\O**

bond: length (Å)
C1-O2: 1.410
O2-C3: 1.413
C3-C4: 1.517
C4-C5: 1.502
C5-S6: 1.761
C5=N7: 1.280
N7-O8: 1.411

angle: value (degrees)
C1-O2-C3: 111.6
O2-C3-C4: 108.3
C3-C4-C5: 111.6
C4-C5-S6: 120.3
C4-C5-N7: 125.2
S6-C5-N7: 114.4
C5-N7-O8: 111.0

**COc1ccc(/C(CC=O)=N/O)cc1**

bond: length (Å)
C1-O2: 1.415
O2-C3: 1.356
C3:C4: 1.390
C4:C5: 1.395
C5:C6: 1.391
C6-C7: 1.473
C7-C8: 1.506
C8-C9: 1.511
C9=O10: 1.207
C7=N11: 1.284
N11-O12: 1.405
C6:C13: 1.403
C13:C14: 1.378
C14:C3: 1.400

angle: value (degrees)
C1-O2-C3: 117.0
O2-C3-C4: 124.6
O2-C3-C14: 115.6
C4-C3-C14: 119.8
C3-C4-C5: 119.5
C4-C5-C6: 121.3
C5-C6-C7: 120.6
C5-C6-C13: 118.5
C7-C6-C13: 120.9
C6-C7-C8: 120.0
C6-C7-N11: 117.1
C8-C7-N11: 122.9
C7-C8-C9: 110.1
C8-C9-O10: 123.6